## Conformers of O[C@@H](c1nnsn1)[C@H]1CCCCc2cc(C(F)(F)F)ccc21, computed (isolated molecules, atoms numbered as in the SMILES, hydrogens last, ±0.004 eV)

conformer: shape | energy above the lowest (eV)
1: H23-O1-C2-C3 -50°; O1-C2-C3-N4 50°; O1-C2-C8-C9 56°; C14-C15-C16-F17 155° | 0.000
2: H23-O1-C2-C3 16°; O1-C2-C3-N4 173°; O1-C2-C8-C9 -54°; C14-C15-C16-F17 78°; hydrogen bond O1-H···N7 2.13 Å | 0.033
3: H23-O1-C2-C3 -56°; O1-C2-C3-N4 62°; O1-C2-C8-C9 57°; C14-C15-C16-F17 -50° | 0.062
4: H23-O1-C2-C3 63°; O1-C2-C3-N4 67°; O1-C2-C8-C9 55°; C14-C15-C16-F17 -168° | 0.067
5: H23-O1-C2-C3 -51°; O1-C2-C3-N4 52°; O1-C2-C8-C9 55°; C14-C15-C16-F17 152° | 0.088